Effects of one substituent (calculated, isolated molecules, 298.15 K, ±0.02 eV)

Bond dissociation enthalpy:

substituent	molecule	product	bond dissociation enthalpy (eV)
mercapto	CC(C)CC(=O)OCS	CC(C)[CH]C(=O)OCS + [H]	4.086
H	COC(=O)CC(C)C	COC(=O)[CH]C(C)C + [H]	4.097
bromo	CC(C)CC(=O)OCBr	CC(C)[CH]C(=O)OCBr + [H]	4.082
hydroxymethyl	CC(C)CC(=O)OCCO	CC(C)[CH]C(=O)OCCO + [H]	4.158
phenoxy	CC(C)CC(=O)OCOc1ccccc1	CC(C)[CH]C(=O)OCOc1ccccc1 + [H]	4.118
acetamido	CC(=O)NCOC(=O)CC(C)C	CC(=O)NCOC(=O)[CH]C(C)C + [H]	4.092
methylsulfinyl	CC(C)CC(=O)OCS(C)=O	CC(C)[CH]C(=O)OCS(C)=O + [H]	4.094
ethyl	CCCOC(=O)CC(C)C	CCCOC(=O)[CH]C(C)C + [H]	4.094

Deprotonation enthalpy:

substituent	molecule	product	deprotonation enthalpy (eV)
bromo	O=C(CBr)NCCc1ccccc1	O=C(CBr)[N-]CCc1ccccc1	15.183
acetamido	CC(=O)NCC(=O)NCCc1ccccc1	CC(=O)NCC(=O)[N-]CCc1ccccc1	15.116
mercapto	O=C(CS)NCCc1ccccc1	O=C(CS)[N-]CCc1ccccc1	15.179
cyano	N#CCC(=O)NCCc1ccccc1	N#CCC(=O)[N-]CCc1ccccc1	14.983
H	CC(=O)NCCc1ccccc1	CC(=O)[N-]CCc1ccccc1	15.499
methoxycarbonyl	COC(=O)CC(=O)NCCc1ccccc1	COC(=O)CC(=O)[N-]CCc1ccccc1	15.257
vinyl	C=CCC(=O)NCCc1ccccc1	C=CCC(=O)[N-]CCc1ccccc1	15.385
nitro	O=C(C[N+](=O)[O-])NCCc1ccccc1	O=C(C[N+](=O)[O-])[N-]CCc1ccccc1	14.914

Proton affinity:

substituent	molecule	product	proton affinity (eV)
allyl	C=CCC(=O)C(=O)c1ccc(Cl)cc1	C=CCC(=O)C(=[OH+])c1ccc(Cl)cc1	8.728
H	O=CC(=O)c1ccc(Cl)cc1	O=CC(=[OH+])c1ccc(Cl)cc1	8.602
methoxy	COC(=O)C(=O)c1ccc(Cl)cc1	COC(=O)C(=[OH+])c1ccc(Cl)cc1	8.828
methoxymethyl	COCC(=O)C(=O)c1ccc(Cl)cc1	COCC(=O)C(=[OH+])c1ccc(Cl)cc1	8.960
bromo	O=C(Br)C(=O)c1ccc(Cl)cc1	O=C(Br)C(=[OH+])c1ccc(Cl)cc1	8.361
methyl	CC(=O)C(=O)c1ccc(Cl)cc1	CC(=O)C(=[OH+])c1ccc(Cl)cc1	8.658